Deprotonation enthalpies, calculated (gas phase, 298.15 K, ±0.6 kcal/mol)

CC(=O)OCNC(=O)NCC1CC1

ion formed,atom,deprotonation enthalpy (kcal/mol)
CC(=O)OCNC(=O)[N-]CC1CC1,N,353.8
CC(=O)OC[N-]C(=O)NCC1CC1,N,354.1
[CH2-]C(=O)OCNC(=O)NCC1CC1,C,356.3

CCc1c[nH]c2cc(CN)ccc12

ion formed,atom,deprotonation enthalpy (kcal/mol)
CCc1c[n-]c2cc(CN)ccc12,N,347.6
CCc1c[nH]c2cc(C[NH-])ccc12,N,392.3

CS(=O)(=O)CNC(=O)C(C#N)CCO

ion formed,atom,deprotonation enthalpy (kcal/mol)
CS(=O)(=O)C[N-]C(=O)C(C#N)CCO,N,324.7
CS(=O)(=O)CNC(=O)[C-](C#N)CCO,C,327.5
[CH2-]S(=O)(=O)CNC(=O)C(C#N)CCO,C,345.4
CS(=O)(=O)[CH-]NC(=O)C(C#N)CCO,C,351.3

CC(=O)NC1COO1

ion formed,atom,deprotonation enthalpy (kcal/mol)
CC(=O)[N-]C1COO1,N,346.8
[CH2-]C(=O)NC1COO1,C,364.0

CS(=O)(=O)c1cscc1C(N)=O

ion formed,atom,deprotonation enthalpy (kcal/mol)
CS(=O)(=O)c1cscc1C([NH-])=O,N,346.7
[CH2-]S(=O)(=O)c1cscc1C(N)=O,C,352.7

CP(C)Nc1ccc2ccccc2n1

ion formed,atom,deprotonation enthalpy (kcal/mol)
CP(C)[N-]c1ccc2ccccc2n1,N,347.9

CC(C)(C)c1ccc(S)s1

ion formed,atom,deprotonation enthalpy (kcal/mol)
CC(C)(C)c1ccc([S-])s1,S,336.2